Isomers (computed, isolated molecules, 298.15 K)

C12H12BNO2 (±1.1 kJ/mol)

isomer	relative enthalpy (kJ/mol)
N#Cc1ccc(/C=C(\B(O)O)C2CC2)cc1	4.1
N#Cc1ccc(/C=C(/B(O)O)C2CC2)cc1	0.0

C10H13BN2O5S (±3 kJ/mol)

isomer	relative enthalpy (kJ/mol)
NS(=O)(=O)[C@H]1CCc2c(B(O)O)ncc(C=O)c2C1	0.0
CS(=O)(=O)c1c(/C=N/O)cnc2c1[C@H](B(O)O)CC2	187.4

C8H7N3OS (±2 kJ/mol)

isomer	relative enthalpy (kJ/mol)
C=CSC#Cc1ncnnc1OC	376.8
CC(=O)Nc1ccc2nnsc2c1	0.0
CNc1ccc(C=O)c2nnsc12	79.9

C8H13ClO2S (±0.9 kJ/mol)

isomer	relative enthalpy (kJ/mol)
OCC[C@]12C[C@@H](Cl)S[C@H]1CCO2	0.0
OCC[C@]12C[C@H](Cl)S[C@@H]1CCO2	59.1
OCC[C@]12C[C@@H](Cl)S[C@@H]1CCO2	58.1
OCC[C@]12C[C@H](Cl)S[C@H]1CCO2	0.9

C11H14N2 (±1 kJ/mol)

isomer	relative enthalpy (kJ/mol)
c1cc2c(cn1)C[C@H]1CCNC[C@@H]21	0.0
c1cc2c(cn1)C[C@H]1CCNC[C@H]21	6.2

C9H19NO2 (±0.9 kJ/mol)

isomer	relative enthalpy (kJ/mol)
CCOC[C@H](O)[C@@H]1CCCNC1	0.6
CCOC[C@H](O)[C@H]1CCCNC1	0.0

C9H10N4O3 (±1.1 kJ/mol)

isomer	relative enthalpy (kJ/mol)
O=[N+]([O-])[C@H]1CCO[C@H]1/C=N\c1cnccn1	11.8
O=[N+]([O-])[C@H]1CCO[C@@H]1/C=N\c1cnccn1	0.1
O=[N+]([O-])[C@H]1CCO[C@H]1/C=N/c1cnccn1	5.1
O=[N+]([O-])[C@H]1CCO[C@@H]1/C=N/c1cnccn1	0.0

C10H14O4 (±1 kJ/mol)

isomer	relative enthalpy (kJ/mol)
COC(=O)[C@H]1C=CCC[C@H]1CC(=O)O	0.4
COC(=O)[C@H]1C=CCC[C@@H]1CC(=O)O	0.0